Computed reaction enthalpies from bond strengths (gas phase, 298.15 K, bond dissociation enthalpies in kJ/mol, ±2 kJ/mol):

O=C(O)C(CO)OP(=O)(O)O + ammonia (N) -> NC(CO)OP(=O)(O)O + formic acid (O=CO); broken C-C in O=C(O)C(CO)OP(=O)(O)O 382, N-H in ammonia (N) 449; formed C-N in NC(CO)OP(=O)(O)O 397, C-H in formic acid (O=CO) 412; ΔH 831 - 809 = 22 kJ/mol

O=C(O)C(O)COP(=O)(O)O + chlorine (ClCl) -> O=P(O)(O)OCC(O)Cl + O=C(O)Cl; broken C-C in O=C(O)C(O)COP(=O)(O)O 357, Cl-Cl in chlorine (ClCl) 242; formed C-Cl in O=P(O)(O)OCC(O)Cl 334, C-Cl in O=C(O)Cl 352; ΔH 599 - 686 = -87 kJ/mol